Computed reaction enthalpies from bond strengths (gas phase, 298.15 K, bond dissociation enthalpies in kcal/mol, ±0.6 kcal/mol):

Cc1cc(Br)cc(S(C)(=O)=O)c1 + CCl (chloromethane) → C (methane) + CS(=O)(=O)c1cc(Br)cc(CCl)c1; broken H-C in Cc1cc(Br)cc(S(C)(=O)=O)c1 90.3, C-Cl in CCl (chloromethane) 83.6; formed H-C in C (methane) 104.7, C-Cl in CS(=O)(=O)c1cc(Br)cc(CCl)c1 71.2; ΔH 173.9 - 175.9 = -2.0 kcal/mol

Cc1cc(CO)cc(C(F)(F)F)c1 + N (ammonia) → NO (hydroxylamine) + Cc1cc(C)cc(C(F)(F)F)c1; broken O-C in Cc1cc(CO)cc(C(F)(F)F)c1 81.1, N-H in N (ammonia) 107.2; formed O-N in NO (hydroxylamine) 63.6, C-H in Cc1cc(C)cc(C(F)(F)F)c1 89.7; ΔH 188.3 - 153.3 = 35.0 kcal/mol

Cc1cc(N)cc(Br)c1 + OO (hydrogen peroxide) → Cc1cc(O)cc(Br)c1 + NO (hydroxylamine); broken C-N in Cc1cc(N)cc(Br)c1 104.3, O-O in OO (hydrogen peroxide) 50.1; formed C-O in Cc1cc(O)cc(Br)c1 111.2, N-O in NO (hydroxylamine) 63.6; ΔH 154.4 - 174.8 = -20.4 kcal/mol